Heats of reaction, calculated (isolated molecules, 298.15 K, from a machine-learned potential, ±0.8 kcal/mol):

reaction,type,reaction enthalpy (kcal/mol),ΔG (kcal/mol)
CSC1COC(C(F)(F)F)C1 + chlorine (ClCl) = CSC1(Cl)COC(C(F)(F)F)C1 + hydrogen chloride (Cl),chlorination of a saturated carbon,-29.9,-28.8
COC(=O)C1CCCC1Cc1ccccc1 + methane (C) = COC(=O)C1CCCC1C + toluene (Cc1ccccc1),exchange of groups with methane,4.2,0.6
O=C(OCS)c1cccc(CO)c1 + chlorine (ClCl) = O=C(OCS)c1cc(Cl)cc(CO)c1 + hydrogen chloride (Cl),chlorination of the aromatic ring,-28.1,-27.7
Nc1ccc(COP(=O)(O)OP(=O)(O)O)cc1 + methane (C) = COP(=O)(O)OP(=O)(O)O + Cc1ccc(N)cc1,exchange of groups with methane,8.4,2.3
C=C(C=CCN)C(F)F + methane (C) = C=C(C)C=CCN + FCF,exchange of groups with methane,4.7,2.8
NCC(O)CCc1ccccc1 + chlorine (ClCl) = NCC(O)(Cl)CCc1ccccc1 + hydrogen chloride (Cl),chlorination of a saturated carbon,-36.0,-34.5
O=P(O)(O)OP(=O)(O)OCBr + water (O) = O=P(O)(O)OP(=O)(O)O + OCBr,hydrolysis of the phosphate,-1.6,-3.0